Computed bonds broken and formed (gas phase, 298.15 K, bond dissociation enthalpies in kJ/mol, machine-learned potential, ±2 kJ/mol)

NCCC(=O)NCO + C → CC(=O)NCO + CCN: ΔH 21 kJ/mol
  broken: C-C in NCCC(=O)NCO 385, C-H in C 438
  formed: C-C in CC(=O)NCO 376, C-H in CCN 426